Reaction energies (calculated, isolated molecules, 298.15 K, ±3 kJ/mol):

| reaction | ΔH (kJ/mol) | Gibbs energy of reaction (kJ/mol) | log10 K |
| --- | --- | --- | --- |
| CC(=O)c1ncc[nH]1 + C -> CC=O + Cc1ncc[nH]1 | 52.6 | 42.3 | -7.4 |
| CC(=O)c1ncc[nH]1 + CO -> COC(C)(O)c1ncc[nH]1 | -25.6 | 30.8 | -5.4 |
| CC(=O)c1ncc[nH]1 + O[N+](=O)[O-] -> CC(=O)c1ncc([N+](=O)[O-])[nH]1 + O | -107.3 | -101.6 | 17.8 |
| CC(=O)c1ncc[nH]1 + [H][H] -> CC(O)c1ncc[nH]1 | -43.4 | -6.0 | 1.0 |
| CC(=O)c1ncc[nH]1 + NO -> CC(=NO)c1ncc[nH]1 + O | -44.4 | -35.1 | 6.1 |
| CC(=O)c1ncc[nH]1 + O[N+](=O)[O-] -> CC(=O)c1nc([N+](=O)[O-])c[nH]1 + O | -112.9 | -107.5 | 18.8 |
| CC(=O)c1ncc[nH]1 + CN -> CN=C(C)c1ncc[nH]1 + O | -8.9 | -3.6 | 0.6 |
| CC(=O)c1ncc[nH]1 + ClCl -> CC(=O)c1nc(Cl)c[nH]1 + Cl | -114.3 | -112.4 | 19.7 |
| CC(C)c1ncc[nH]1 + ClCl -> CC(CCl)c1ncc[nH]1 + Cl | -124.1 | -120.6 | 21.1 |
| CC(C)c1ncc[nH]1 + ClCl -> CC(C)c1ncc(Cl)[nH]1 + Cl | -109.1 | -107.1 | 18.8 |
| CC(C)c1ncc[nH]1 + ClCl -> CC(C)c1nc(Cl)c[nH]1 + Cl | -117.8 | -115.9 | 20.3 |
| CC(C)c1ncc[nH]1 + C -> CCC + Cc1ncc[nH]1 | 16.0 | 6.7 | -1.2 |
| CC(C)c1ncc[nH]1 + C -> CC + CCc1ncc[nH]1 | 17.8 | 12.8 | -2.2 |
| CC(C)c1ncc[nH]1 + ClCl -> CC(C)(Cl)c1ncc[nH]1 + Cl | -138.2 | -133.6 | 23.4 |
| CC(C)c1ncc[nH]1 + O[N+](=O)[O-] -> CC(C)c1nc([N+](=O)[O-])c[nH]1 + O | -121.7 | -116.2 | 20.4 |
| CC(C)c1ncc[nH]1 + O[N+](=O)[O-] -> CC(C)c1ncc([N+](=O)[O-])[nH]1 + O | -122.6 | -116.3 | 20.4 |
| CCc1c[nH]c(N)n1 + C -> CC + Cc1c[nH]c(N)n1 | 10.8 | 7.5 | -1.3 |
| CCc1c[nH]c(N)n1 + ClCl -> CCc1nc(N)[nH]c1Cl + Cl | -112.3 | -110.8 | 19.4 |
| CCc1c[nH]c(N)n1 + ClCl -> Nc1nc(CCCl)c[nH]1 + Cl | -123.4 | -122.0 | 21.4 |
| CCc1c[nH]c(N)n1 + O[N+](=O)[O-] -> CCc1nc(N)[nH]c1[N+](=O)[O-] + O | -133.9 | -126.8 | 22.2 |
| CCc1c[nH]c(N)n1 + ClCl -> CC(Cl)c1c[nH]c(N)n1 + Cl | -129.2 | -125.6 | 22.0 |
| CCc1c[nH]c(O)n1 + C -> CC + Cc1c[nH]c(O)n1 | 10.7 | 7.3 | -1.3 |
| CCc1c[nH]c(O)n1 + O[N+](=O)[O-] -> CCc1nc(O)[nH]c1[N+](=O)[O-] + O | -128.1 | -121.1 | 21.2 |
| CCc1c[nH]c(O)n1 + ClCl -> Oc1nc(CCCl)c[nH]1 + Cl | -122.4 | -121.0 | 21.2 |
| CCc1c[nH]c(O)n1 + ClCl -> CCc1nc(O)[nH]c1Cl + Cl | -110.6 | -109.3 | 19.2 |
| CCc1c[nH]c(O)n1 + ClCl -> CC(Cl)c1c[nH]c(O)n1 + Cl | -128.1 | -124.5 | 21.8 |
| CCc1c[nH]cn1 + O[N+](=O)[O-] -> CCc1nc[nH]c1[N+](=O)[O-] + O | -124.1 | -117.3 | 20.6 |
| CCc1c[nH]cn1 + O[N+](=O)[O-] -> CCc1c[nH]c([N+](=O)[O-])n1 + O | -114.0 | -108.0 | 18.9 |
| CCc1c[nH]cn1 + ClCl -> CC(Cl)c1c[nH]cn1 + Cl | -128.9 | -125.4 | 22.0 |
| CCc1c[nH]cn1 + ClCl -> CCc1nc[nH]c1Cl + Cl | -111.3 | -109.5 | 19.2 |
| CCc1c[nH]cn1 + ClCl -> CCc1c[nH]c(Cl)n1 + Cl | -115.9 | -114.0 | 20.0 |
| CCc1c[nH]cn1 + ClCl -> ClCCc1c[nH]cn1 + Cl | -123.2 | -120.6 | 21.1 |
| CCc1c[nH]cn1 + C -> CC + Cc1c[nH]cn1 | 10.7 | 7.2 | -1.3 |
| CCc1nc(F)c[nH]1 + ClCl -> CCc1nc(F)c(Cl)[nH]1 + Cl | -101.8 | -100.4 | 17.6 |
| CCc1nc(F)c[nH]1 + O[N+](=O)[O-] -> CCc1nc(F)c([N+](=O)[O-])[nH]1 + O | -112.1 | -105.9 | 18.6 |
| CCc1nc(F)c[nH]1 + C -> CC + Cc1nc(F)c[nH]1 | 10.6 | 5.5 | -1.0 |
| CCc1nc(F)c[nH]1 + ClCl -> Fc1c[nH]c(CCCl)n1 + Cl | -122.9 | -118.8 | 20.8 |
| CCc1nc(F)c[nH]1 + ClCl -> CC(Cl)c1nc(F)c[nH]1 + Cl | -126.9 | -122.7 | 21.5 |